# Deprotonation enthalpies of c1coc(C2CCN2)c1 (computed, gas phase, 298.15 K, machine-learned potential, ±0.02 eV)

| ion formed | atom | deprotonation enthalpy (eV) |
| --- | --- | --- |
| c1coc(C2CC[N-]2)c1 | N | 16.776 |